Conformers, calculated (isolated molecules, atoms numbered as in the SMILES, hydrogens last, ±0.1 kcal/mol)

**CC(C)[C@H]1CC(=O)N(C(C)C)C1**

conformer	shape	ΔE (kcal/mol)
1	C1-C2-C4-C5 -176°; C6-N8-C9-C10 -142°	0.00
2	C1-C2-C4-C5 173°; C6-N8-C9-C10 113°	0.83
3	C1-C2-C4-C5 -56°; C6-N8-C9-C10 112°	0.88
4	C1-C2-C4-C5 -56°; C6-N8-C9-C10 -92°	1.04
5	C1-C2-C4-C5 61°; C6-N8-C9-C10 -63°	1.29

**CC(C)[C@H]1CC(=O)N(C2CC2)C1**

conformer	shape	ΔE (kcal/mol)
1	C1-C2-C4-C5 -176°; C6-N8-C9-C10 -62°	0.00
2	C1-C2-C4-C5 59°; C6-N8-C9-C10 117°	0.60
3	C1-C2-C4-C5 69°; C6-N8-C9-C10 128°	1.01
4	C1-C2-C4-C5 66°; C6-N8-C9-C10 -130°	1.61
5	C1-C2-C4-C5 -61°; C6-N8-C9-C10 -62°	1.71